Reaction energies, calculated (isolated molecules, 298.15 K, from a machine-learned potential, ±0.7 kcal/mol)

reaction	type	heat of reaction (kcal/mol)	Gibbs energy of reaction (kcal/mol)
C=CC(CC(C=C)c1ccc(C)cc1)OC + O (water) → C=CC(CC(CCO)c1ccc(C)cc1)OC	addition of water to the C=C bond	-8.6	2.9
C=CC(CC(C=C)c1ccc(C)cc1)OC + O[N+](=O)[O-] (nitric acid) → C=CC(CC(C=C)c1ccc(C)cc1[N+](=O)[O-])OC + O (water)	nitration of the aromatic ring with nitric acid	-26.7	-24.4
C=CC(CC(C=C)c1ccc(C)cc1)OC + Cl (hydrogen chloride) → C=CC(CC(c1ccc(C)cc1)C(C)Cl)OC	addition of hydrogen chloride to the C=C bond	-16.7	-5.9
C=CC(CC(C=C)c1ccc(C)cc1)OC + ClCl (chlorine) → C=CC(CC(C=C)c1ccc(CCl)cc1)OC + Cl (hydrogen chloride)	chlorination of a saturated carbon	-26.5	-25.8
C=CC(CC(C=C)c1ccc(C)cc1)OC + [H][H] (hydrogen) → C=CC(CC(CC)c1ccc(C)cc1)OC	hydrogenation of the C=C bond	-29.3	-20.8
C=CC(CC(C=C)c1ccc(C)cc1)OC + Br (hydrogen bromide) → C=CC(CC(CCBr)c1ccc(C)cc1)OC	addition of hydrogen bromide to the C=C bond	-16.4	-5.8
C=CC(CC(C=C)c1ccc(C)cc1)OC + [H][H] (hydrogen) → C=CC(CC(CC)OC)c1ccc(C)cc1	hydrogenation of the C=C bond	-28.6	-20.0
C=CC(CC(C=C)c1ccc(C)cc1)OC + ClCl (chlorine) → C=CC(CC(C=C)c1ccc(C)cc1Cl)OC + Cl (hydrogen chloride)	chlorination of the aromatic ring	-28.4	-28.0
O=C(CC1CO1)CC(O)C1CC1 + CN (methylamine) → CN=C(CC1CO1)CC(O)C1CC1 + O (water)	imine formation with methylamine	0.1	1.9
O=C(CC1CO1)CC(O)C1CC1 + ClCl (chlorine) → O=C(CC1CO1)CC(O)(Cl)C1CC1 + Cl (hydrogen chloride)	chlorination of a saturated carbon	-35.6	-34.6
O=C(CC1CO1)CC(O)C1CC1 → O=C(C=CC1CC1)CC1CO1 + O (water)	loss of water	9.3	-2.7
O=C(CC1CO1)CC(O)C1CC1 → O=C(CC=C1CC1)CC1CO1 + O (water)	loss of water	22.7	10.4
O=C(CC1CO1)CC(O)C1CC1 → O=C(CC(=O)C1CC1)CC1CO1 + [H][H] (hydrogen)	loss of hydrogen from the alcohol	13.9	4.9
O=C(CC1CO1)CC(O)C1CC1 + C (methane) → CCC(=O)CC1CO1 + OCC1CC1 (hydroxymethylcyclopropane)	exchange of groups with methane	8.1	5.1
O=C(CC1CO1)CC(O)C1CC1 + O (water) → OC(CC(O)(O)CC1CO1)C1CC1	hydration of the carbonyl group	-8.0	3.9
O=C(CC1CO1)CC(O)C1CC1 + O (water) → O=C(CC(O)CO)CC(O)C1CC1	opening of the epoxide with water	-24.5	-12.9
CC(=O)Oc1cc(N)n[nH]1 + ClCl (chlorine) → Nc1cc(OC(=O)CCl)[nH]n1 + Cl (hydrogen chloride)	chlorination of a saturated carbon	-22.0	-21.1
CC(=O)Oc1cc(N)n[nH]1 + ClCl (chlorine) → CC(=O)Oc1[nH]nc(N)c1Cl + Cl (hydrogen chloride)	chlorination of the aromatic ring	-26.0	-25.6
CC(=O)Oc1cc(N)n[nH]1 + C (methane) → CC (ethane) + Nc1cc(OC=O)[nH]n1	exchange of groups with methane	10.7	10.5
CC(=O)Oc1cc(N)n[nH]1 + O[N+](=O)[O-] (nitric acid) → CC(=O)Oc1[nH]nc(N)c1[N+](=O)[O-] + O (water)	nitration of the aromatic ring with nitric acid	-29.9	-28.1
CC(=O)Oc1cc(N)n[nH]1 + O (water) → CC(=O)O (acetic acid) + Nc1cc(O)[nH]n1	hydrolysis of the C(=O)-O bond	-1.0	-2.7
CC(C)(C)c1cc(Cl)cc(C(N)=O)c1 + C (methane) → Cc1cc(Cl)cc(C(C)(C)C)c1 + NC=O (formamide)	exchange of groups with methane	8.0	4.8
CC(C)(C)c1cc(Cl)cc(C(N)=O)c1 + ClCl (chlorine) → CC(C)(C)c1cc(Cl)cc(C(N)=O)c1Cl + Cl (hydrogen chloride)	chlorination of the aromatic ring	-20.9	-20.1
CC(C)(C)c1cc(Cl)cc(C(N)=O)c1 + O (water) → CC(C)(C)c1cc(Cl)cc(C(=O)O)c1 + N (ammonia)	hydrolysis of the C(=O)-N bond	0.1	0.2
CC(C)(C)c1cc(Cl)cc(C(N)=O)c1 + ClCl (chlorine) → CC(C)(C)c1cc(Cl)c(Cl)c(C(N)=O)c1 + Cl (hydrogen chloride)	chlorination of the aromatic ring	-24.6	-23.9
CC(C)(C)c1cc(Cl)cc(C(N)=O)c1 + O[N+](=O)[O-] (nitric acid) → CC(C)(C)c1cc(Cl)c([N+](=O)[O-])c(C(N)=O)c1 + O (water)	nitration of the aromatic ring with nitric acid	-21.8	-20.3
CC(C)(C)c1cc(Cl)cc(C(N)=O)c1 + O[N+](=O)[O-] (nitric acid) → CC(C)(C)c1cc(C(N)=O)cc(Cl)c1[N+](=O)[O-] + O (water)	nitration of the aromatic ring with nitric acid	-19.3	-17.5
CC(C)(C)c1cc(Cl)cc(C(N)=O)c1 + ClCl (chlorine) → CC(C)(CCl)c1cc(Cl)cc(C(N)=O)c1 + Cl (hydrogen chloride)	chlorination of a saturated carbon	-28.5	-27.6
CC(C)(C)c1cc(Cl)cc(C(N)=O)c1 + C (methane) → CC (ethane) + CC(C)c1cc(Cl)cc(C(N)=O)c1	exchange of groups with methane	3.9	2.2
COc1n[nH]c(C#N)n1 + ClCl (chlorine) → N#Cc1nc(OCCl)n[nH]1 + Cl (hydrogen chloride)	chlorination of a saturated carbon	-28.2	-27.7
COc1n[nH]c(C#N)n1 + O (water) → COc1n[nH]c(C(N)=O)n1	addition of water to the C≡N bond	-28.1	-16.7
N#CC1CCCC(N)N1 + ClCl (chlorine) → N#CC1(Cl)CCCC(N)N1 + Cl (hydrogen chloride)	chlorination of a saturated carbon	-30.1	-29.5
N#CC1CCCC(N)N1 + ClCl (chlorine) → N#CC1CC(Cl)CC(N)N1 + Cl (hydrogen chloride)	chlorination of a saturated carbon	-30.5	-30.0
N#CC1CCCC(N)N1 + C (methane) → C#N (hydrogen cyanide) + CC1CCCC(N)N1	exchange of groups with methane	7.5	7.2
N#CC1CCCC(N)N1 + O (water) → NC(=O)C1CCCC(N)N1	addition of water to the C≡N bond	-19.4	-8.1
CS(=O)(=O)CC=CC(=O)CCO → C=CC(=O)C=CCS(C)(=O)=O + O (water)	loss of water	10.3	-0.8
CS(=O)(=O)CC=CC(=O)CCO + Cl (hydrogen chloride) → CS(=O)(=O)CC(Cl)CC(=O)CCO	addition of hydrogen chloride to the C=C bond	-14.7	-2.5
CS(=O)(=O)CC=CC(=O)CCO → CS(=O)(=O)CC=CC(=O)CC=O + [H][H] (hydrogen)	loss of hydrogen from the alcohol	19.8	11.0
CS(=O)(=O)CC=CC(=O)CCO + C=CC=C (1,3-butadiene) → CS(=O)(=O)CC1CC=CCC1C(=O)CCO	Diels-Alder reaction with 1,3-butadiene	-39.6	-23.7
CS(=O)(=O)CC=CC(=O)CCO + [H][H] (hydrogen) → CS(=O)(=O)CCCC(=O)CCO	hydrogenation of the C=C bond	-28.6	-19.7
CS(=O)(=O)CC=CC(=O)CCO + O (water) → CS(=O)(=O)CC=CC(O)(O)CCO	hydration of the carbonyl group	-3.9	9.3
CS(=O)(=O)CC=CC(=O)CCO + Br (hydrogen bromide) → CS(=O)(=O)CC(Br)CC(=O)CCO	addition of hydrogen bromide to the C=C bond	-12.2	-1.2
CS(=O)(=O)CC=CC(=O)CCO + ClCl (chlorine) → CS(=O)(=O)CC=CC(=O)C(Cl)CO + Cl (hydrogen chloride)	chlorination of a saturated carbon	-26.9	-26.1
COCC=NCSC + C (methane) → C=NCSC + CCOC	exchange of groups with methane	6.0	4.1
COCC=NCSC + C (methane) → CC=NCSC + COC (dimethyl ether)	exchange of groups with methane	3.0	1.3
COCC=NCSC + ClCl (chlorine) → CSCN=CCOCCl + Cl (hydrogen chloride)	chlorination of a saturated carbon	-31.8	-31.0
COCC=NCSC + [H][H] (hydrogen) → COCCNCSC	hydrogenation of the C=N bond	-23.9	-15.0
COCC=NCSC + ClCl (chlorine) → COC(Cl)C=NCSC + Cl (hydrogen chloride)	chlorination of a saturated carbon	-33.3	-32.7
COCC=NCSC + OO (hydrogen peroxide) → COCC=NCS(C)=O + O (water)	oxidation of the sulfur atom with hydrogen peroxide	-54.0	-51.7